Vibrations of O=P(O)(O)C1CCCC1, C5H11O3P (computed, gas phase, harmonic):

Harmonic vibrations (cm^-1): 32, 50, 66, 150, 187, 264, 276, 328, 357, 371, 457, 499, 540, 613, 713, 842, 878, 886, 919, 925, 930, 948, 952, 1011, 1035, 1046, 1059, 1090, 1133, 1199, 1239, 1266, 1295, 1297, 1308, 1328, 1351, 1356, 1369, 1494, 1498, 1500, 1519, 3038, 3048, 3052, 3060, 3075, 3105, 3108, 3116, 3122, 3842, 3846
Zero-point energy: 104.3 kcal/mol
Entropy at 298.15 K (vibrations below 60 cm^-1 counted as 60): 416.7 J/(mol K)
Rotational constants (GHz): 2.604, 1.013, 0.916